Tautomeric equilibria (calculated, gas phase, 298.15 K, machine-learned potential, ±0.016 eV)

| tautomer A | tautomer B | ΔH (A to B) (eV) | ΔG (A to B) (eV) |
| --- | --- | --- | --- |
| CP(C)C(C=O)CCF | CP(C)C(=CO)CCF | 0.290 | 0.313 |
| COC(C)=NCC(=O)O | COC(C)=NC=C(O)O | 0.793 | 0.793 |
| OCc1ccc(O)s1 | O=C1CC=C(CO)S1 | -0.219 | -0.214 |
| CC(N)C(=O)OCN | CC(=N)C(O)OCN | 0.843 | 0.826 |
| CC(N)C(=O)OCN | CC(N)=C(O)OCN | 1.079 | 1.060 |
| CC(N)C(=O)OCN | C=C(N)C(O)OCN | 0.982 | 0.991 |
| C#CCC(=O)OCS | C#CC=C(O)OCS | 0.781 | 0.782 |
| O=Cc1nc(F)c[nH]1 | OC=C1N=CC(F)=N1 | 0.543 | 0.552 |
| O=Cc1nc(F)c[nH]1 | O=Cc1ncc(F)[nH]1 | 0.177 | 0.173 |
| O=Cc1nc(F)c[nH]1 | O=CC1N=CC(F)=N1 | 0.869 | 0.843 |
| Nc1noc(F)c1N | N=c1[nH]oc(F)c1N | 0.790 | 0.796 |
| C=C(C)C=CO | C=C(C)CC=O | -0.184 | -0.227 |